Relaxed molecules: computed positions (bohr); atoms in the order of the SMILES, hydrogens last

atom x y z
Cl1 -8.289 2.361 -1.413
C2 -7.094 -0.766 -0.821
C3 -4.716 -0.678 0.696
C4 -4.787 -1.008 3.306
C5 -2.561 -0.917 4.699
C6 -0.266 -0.494 3.499
C7 -0.160 -0.158 0.881
C8 2.279 0.272 -0.410
C9 4.449 -1.027 0.341
C10 6.745 -0.651 -0.874
C11 6.874 1.052 -2.865
Cl12 9.728 1.532 -4.389
C13 4.749 2.378 -3.647
C14 2.466 1.979 -2.416
C15 -2.407 -0.255 -0.494
H16 -6.789 -1.611 -2.666
H17 -8.585 -1.774 0.160
H18 -6.575 -1.333 4.241
H19 -2.617 -1.163 6.726
H20 1.452 -0.385 4.599
H21 4.338 -2.387 1.862
H22 8.415 -1.675 -0.303
H23 4.888 3.709 -5.187
H24 0.818 3.039 -2.997
H25 -2.357 -0.033 -2.528

Bonds of each atom but hydrogen, with their lengths:
Cl1: C2 3.400
C2: Cl1 3.400, C3 2.822, H16 2.052, H17 2.050
C3: C2 2.822, C4 2.632, C15 2.632
C4: C3 2.632, C5 2.628, H18 2.044
C5: C4 2.628, C6 2.624, H19 2.043
C6: C5 2.624, C7 2.642, H20 2.043
C7: C6 2.642, C8 2.793, C15 2.636
C8: C7 2.793, C9 2.638, C14 2.641
C9: C8 2.638, C10 2.625, H21 2.043
C10: C9 2.625, C11 2.623, H22 2.040
C11: C10 2.623, Cl12 3.271, C13 2.624
Cl12: C11 3.271
C13: C11 2.624, C14 2.624, H23 2.040
C14: C8 2.641, C13 2.624, H24 2.044
C15: C3 2.632, C7 2.636, H25 2.047

Aromatic bonds: C3:C4, C3:C15, C4:C5, C5:C6, C6:C7, C7:C15, C8:C9, C8:C14, C9:C10, C10:C11, C11:C13, C13:C14

SMILES: ClCc1cccc(-c2ccc(Cl)cc2)c1


atom x y z
C1 10.205 1.432 2.136
C2 8.514 2.306 0.020
O3 9.235 3.638 -1.699
N4 6.067 1.423 0.149
C5 4.278 1.959 -1.685
C6 1.878 1.134 -1.605
C7 0.115 1.703 -3.611
C8 -2.356 1.098 -3.709
C9 -3.842 -0.143 -1.722
C10 -5.653 -1.953 -2.398
C11 -7.091 -3.178 -0.587
C12 -6.730 -2.549 1.931
N13 -8.243 -3.831 3.865
O14 -7.924 -3.203 6.066
O15 -9.729 -5.455 3.164
C16 -5.004 -0.725 2.676
C17 -3.570 0.472 0.838
H18 11.166 -0.291 1.548
H19 11.622 2.873 2.485
H20 9.162 1.044 3.864
H21 5.573 0.327 1.620
H22 4.998 3.123 -3.202
H23 1.261 -0.031 -0.039
H24 0.911 2.649 -5.246
H25 -3.366 1.497 -5.445
H26 -5.909 -2.415 -4.371
H27 -8.471 -4.593 -1.087
H28 -4.824 -0.257 4.652
H29 -2.267 1.945 1.387

Bonds of each atom but hydrogen, with their lengths:
C1: C2 2.846, H18 2.059, H19 2.051, H20 2.055
C2: C1 2.846, O3 2.291, N4 2.605
O3: C2 2.291
N4: C2 2.605, C5 2.618, H21 1.900
C5: N4 2.618, C6 2.539, H22 2.043
C6: C5 2.539, C7 2.731, H23 2.047
C7: C6 2.731, C8 2.546, H24 2.050
C8: C7 2.546, C9 2.774, H25 2.048
C9: C8 2.774, C10 2.648, C17 2.647
C10: C9 2.648, C11 2.617, H26 2.042
C11: C10 2.617, C12 2.620, H27 2.039
C12: C11 2.620, N13 2.770, C16 2.619
N13: C12 2.770, O14 2.311, O15 2.310
O14: N13 2.311
O15: N13 2.310
C16: C12 2.619, C17 2.621, H28 2.039
C17: C9 2.647, C16 2.621, H29 2.042

Double bonds: C2=O3, C5=C6, C7=C8, N13=O14
Aromatic bonds: C9:C10, C9:C17, C10:C11, C11:C12, C12:C16, C16:C17

C5=C6 E: N4 and C7 on opposite sides
C7=C8 Z: C6 and C9 on the same side

SMILES: CC(=O)N/C=C/C=C\c1ccc([N+](=O)[O-])cc1


atom x y z
C1 6.628 -1.036 -4.992
S2 3.810 -2.669 -4.295
O3 4.167 -5.302 -4.806
O4 1.743 -1.322 -5.423
C5 3.501 -2.366 -0.931
N6 3.018 0.191 -0.163
C7 4.956 1.608 0.791
O8 7.141 0.931 0.835
C9 0.472 1.079 -0.075
O10 -0.681 0.026 2.099
C11 -3.201 0.512 2.428
C12 -4.301 -0.587 4.555
C13 -6.838 -0.194 5.054
C14 -8.304 1.293 3.446
C15 -7.195 2.376 1.337
C16 -4.638 2.002 0.807
H17 6.433 0.929 -4.440
H18 8.185 -1.928 -3.997
H19 6.865 -1.198 -7.028
H20 5.242 -3.042 -0.071
H21 1.931 -3.600 -0.431
H22 4.319 3.455 1.488
H23 -0.512 0.489 -1.783
H24 0.490 3.140 0.043
H25 -3.136 -1.731 5.780
H26 -7.679 -1.049 6.708
H27 -10.283 1.593 3.841
H28 -8.308 3.532 0.075
H29 -3.827 2.869 -0.851

Bonds of each atom but hydrogen, with their lengths:
C1: S2 3.331, H17 2.050, H18 2.052, H19 2.056
S2: C1 3.331, O3 2.706, O4 2.713, C5 3.392
O3: S2 2.706
O4: S2 2.713
C5: S2 3.392, N6 2.713, H20 2.056, H21 2.059
N6: C5 2.713, C7 2.583, C9 2.698
C7: N6 2.583, O8 2.288, H22 2.074
O8: C7 2.288
C9: N6 2.698, O10 2.677, H23 2.058, H24 2.064
O10: C9 2.677, C11 2.587
C11: O10 2.587, C12 2.635, C16 2.629
C12: C11 2.635, C13 2.615, H25 2.041
C13: C12 2.615, C14 2.636, H26 2.043
C14: C13 2.636, C15 2.617, H27 2.040
C15: C14 2.617, C16 2.638, H28 2.042
C16: C11 2.629, C15 2.638, H29 2.039

Double bonds: S2=O3, S2=O4, C7=O8
Aromatic bonds: C11:C12, C11:C16, C12:C13, C13:C14, C14:C15, C15:C16

SMILES: CS(=O)(=O)CN(C=O)COc1ccccc1


atom x y z
C1 -1.967 -4.085 -2.125
S2 -1.881 -1.570 0.048
O3 -4.199 -0.179 -0.034
O4 -0.978 -2.550 2.422
C5 0.647 0.502 -1.195
O6 2.934 -0.793 -1.102
C7 0.027 0.995 -3.858
N8 -0.504 1.370 -5.943
C9 0.671 2.994 0.289
C10 0.967 2.675 3.141
O11 2.845 0.845 3.774
H12 -0.078 -4.874 -2.274
H13 -3.267 -5.454 -1.314
H14 -2.656 -3.397 -3.930
H15 3.582 -0.513 0.595
H16 -1.054 4.042 -0.110
H17 2.262 4.053 -0.484
H18 -0.831 2.154 3.994
H19 1.555 4.477 3.942
H20 1.933 -0.687 4.159

Bonds of each atom but hydrogen, with their lengths:
C1: S2 3.325, H12 2.053, H13 2.055, H14 2.051
S2: C1 3.325, O3 2.705, O4 2.722, C5 3.497
O3: S2 2.705
O4: S2 2.722
C5: S2 3.497, O6 2.630, C7 2.778, C9 2.900
O6: C5 2.630, H15 1.838
C7: C5 2.778, N8 2.184
N8: C7 2.184
C9: C5 2.900, C10 2.885, H16 2.057, H17 2.062
C10: C9 2.885, O11 2.697, H18 2.057, H19 2.058
O11: C10 2.697, H20 1.824

Double bonds: S2=O3, S2=O4
Triple bond: C7#N8

SMILES: CS(=O)(=O)[C@@](O)(C#N)CCO